## Computed conformers (isolated molecules, atoms numbered as in the SMILES, hydrogens last, machine-learned potential, ±0.4 kJ/mol)

### O=C(N[C@@H]1COC[C@@H]1[C@@H](O)O/C=N\O)c1cscn1

conformer: shape, ΔE (kJ/mol)
1: O1-C2-N3-C4 7°; C2-N3-C4-C5 -164°; C7-C8-C9-O10 -179°; C8-C9-O10-H28 61°; C8-C9-O11-C12 175°; hydrogen bond O10-H···O1 1.78 Å, 0.0
2: O1-C2-N3-C4 0°; C2-N3-C4-C5 -139°; C7-C8-C9-O10 62°; C8-C9-O10-H28 -174°; C8-C9-O11-C12 144°; hydrogen bond O10-H···O14 1.98 Å, 9.7
3: O1-C2-N3-C4 5°; C2-N3-C4-C5 -163°; C7-C8-C9-O10 -178°; C8-C9-O10-H28 61°; C8-C9-O11-C12 -175°; hydrogen bond O10-H···O1 1.81 Å, 14.6
4: O1-C2-N3-C4 -3°; C2-N3-C4-C5 -85°; C7-C8-C9-O10 -46°; C8-C9-O10-H28 -164°; C8-C9-O11-C12 -178°; hydrogen bond N3-H···O10 2.10 Å; hydrogen bond O10-H···O14 1.93 Å, 17.2
5: O1-C2-N3-C4 6°; C2-N3-C4-C5 -77°; C7-C8-C9-O10 -172°; C8-C9-O10-H28 -162°; C8-C9-O11-C12 -168°; hydrogen bond O10-H···O14 1.97 Å, 22.2

### O=C(N[C@@H]1COC[C@@H]1[C@H](O)O/C=N/O)c1cscn1

1: O1-C2-N3-C4 12°; C2-N3-C4-C5 -145°; C7-C8-C9-O10 -67°; C8-C9-O10-H28 173°; C8-C9-O11-C12 -176°; hydrogen bond N3-H···O10 2.25 Å; hydrogen bond O10-H···N13 2.09 Å, 0.0
2: O1-C2-N3-C4 -2°; C2-N3-C4-C5 -125°; C7-C8-C9-O10 178°; C8-C9-O10-H28 171°; C8-C9-O11-C12 -175°; hydrogen bond O10-H···N13 2.19 Å, 1.7
3: O1-C2-N3-C4 5°; C2-N3-C4-C5 -74°; C7-C8-C9-O10 -52°; C8-C9-O10-H28 175°; C8-C9-O11-C12 -173°; hydrogen bond N3-H···O10 2.04 Å; hydrogen bond O10-H···N13 2.11 Å, 4.2
4: O1-C2-N3-C4 -5°; C2-N3-C4-C5 49°; C7-C8-C9-O10 -56°; C8-C9-O10-H28 -63°; C8-C9-O11-C12 -176°; hydrogen bond N3-H···N19 2.21 Å; hydrogen bond O10-H···O1 1.71 Å, 16.4
5: O1-C2-N3-C4 2°; C2-N3-C4-C5 55°; C7-C8-C9-O10 177°; C8-C9-O10-H28 -61°; C8-C9-O11-C12 73°; hydrogen bond O10-H···N13 2.06 Å, 16.8

### O=C(N[C@@H]1COC[C@H]1[C@@H](O)O/C=N/O)c1cscn1

1: O1-C2-N3-C4 10°; C2-N3-C4-C5 -62°; C7-C8-C9-O10 178°; C8-C9-O10-H28 -173°; C8-C9-O11-C12 175°; hydrogen bond O10-H···N13 2.13 Å, 0.0
2: O1-C2-N3-C4 2°; C2-N3-C4-C5 177°; C7-C8-C9-O10 173°; C8-C9-O10-H28 19°; C8-C9-O11-C12 115°; hydrogen bond O10-H···O1 1.85 Å, 0.1
3: O1-C2-N3-C4 10°; C2-N3-C4-C5 -66°; C7-C8-C9-O10 63°; C8-C9-O10-H28 -174°; C8-C9-O11-C12 174°; hydrogen bond O10-H···N13 2.13 Å, 4.0
4: O1-C2-N3-C4 -2°; C2-N3-C4-C5 65°; C7-C8-C9-O10 52°; C8-C9-O10-H28 -9°; C8-C9-O11-C12 82°; hydrogen bond O10-H···O6 1.97 Å, 9.9
5: O1-C2-N3-C4 4°; C2-N3-C4-C5 -153°; C7-C8-C9-O10 74°; C8-C9-O10-H28 68°; C8-C9-O11-C12 78°; hydrogen bond O10-H···O1 1.83 Å, 16.8

### C=C[C@@H](O[C@@H]1CO[C@H]1Br)C(C)(C)c1ccnc(C(=O)O)n1

1: C1-C2-C3-O4 120°; C2-C3-O4-C5 -76°; C3-O4-C5-C6 -176°; C2-C3-C10-C11 -58°; C3-C10-C13-C14 126°; hydrogen bond O20-H···N16 1.98 Å, 0.0
2: C1-C2-C3-O4 122°; C2-C3-O4-C5 -73°; C3-O4-C5-C6 -175°; C2-C3-C10-C11 176°; C3-C10-C13-C14 -127°; hydrogen bond O20-H···N16 1.98 Å, 3.0
3: C1-C2-C3-O4 -10°; C2-C3-O4-C5 -104°; C3-O4-C5-C6 176°; C2-C3-C10-C11 62°; C3-C10-C13-C14 126°; hydrogen bond O20-H···N16 1.98 Å, 6.2
4: C1-C2-C3-O4 118°; C2-C3-O4-C5 -71°; C3-O4-C5-C6 -174°; C2-C3-C10-C11 -60°; C3-C10-C13-C14 120°; hydrogen bond O20-H···N21 1.97 Å, 6.4
5: C1-C2-C3-O4 -13°; C2-C3-O4-C5 -81°; C3-O4-C5-C6 -84°; C2-C3-C10-C11 57°; C3-C10-C13-C14 114°; hydrogen bond O20-H···N21 1.96 Å, 10.1